Enthalpies of isomers, calculated (gas phase, 298.15 K)

C9H10F3NO (±0.2 kcal/mol)

| isomer | enthalpy above the lowest of these (kcal/mol) |
| --- | --- |
| CN(/C=C\C(F)(F)F)Cc1ccco1 | 5.2 |
| CN(/C=C/C(F)(F)F)Cc1ccco1 | 0.0 |

C8H9ClN2S (±0.5 kcal/mol)

| isomer | enthalpy above the lowest of these (kcal/mol) |
| --- | --- |
| Nc1ccc(S[C@H]2C[C@@H]2Cl)nc1 | 13.9 |
| Cc1ccc(NC(=S)NCl)cc1 | 9.3 |
| N#C[C@](N)(CCl)Cc1cccs1 | 0.0 |

C9H10N4O (±0.2 kcal/mol)

| isomer | enthalpy above the lowest of these (kcal/mol) |
| --- | --- |
| CNc1cnn(/C=N/c2ccoc2)c1 | 0.0 |
| CNc1cnn(/C=N\c2ccoc2)c1 | 4.6 |

C15H10ClN (±0.3 kcal/mol)

| isomer | enthalpy above the lowest of these (kcal/mol) |
| --- | --- |
| N#Cc1ccc(/C=C\c2ccc(Cl)cc2)cc1 | 2.9 |
| N#Cc1ccc(/C=C/c2ccc(Cl)cc2)cc1 | 0.0 |

C18H23N3O2 (±0.3 kcal/mol)

| isomer | enthalpy above the lowest of these (kcal/mol) |
| --- | --- |
| NCCOc1ccc(/C=N/O)c(C#C[C@H]2C[C@H]3CCCC[C@H]32)n1 | 0.0 |
| NCCOc1ccc(/C=N/O)c(C#C[C@H]2C[C@@H]3CCCC[C@H]32)n1 | 5.7 |
| NCCOc1ccc(/C=N/O)c(C#C[C@H]2C[C@@H]3CCCC[C@@H]32)n1 | 0.2 |
| NCCOc1ccc(/C=N/O)c(C#C[C@H]2C[C@H]3CCCC[C@@H]32)n1 | 5.1 |

C4H8O3Si (±0.18 kcal/mol)

| isomer | enthalpy above the lowest of these (kcal/mol) |
| --- | --- |
| O=C1OC[C@H](O)[C@H]1[SiH3] | 0.1 |
| O=C1OC[C@H](O)[C@@H]1[SiH3] | 0.0 |

C9H15NO2S (±0.2 kcal/mol)

| isomer | enthalpy above the lowest of these (kcal/mol) |
| --- | --- |
| COC(=O)[C@H]1C[C@H]2CCN[C@H]2CS1 | 0.6 |
| COC(=O)[C@H]1C[C@@H]2CCN[C@H]2CS1 | 0.0 |
| COC(=O)[C@H]1C[C@H]2CCN[C@@H]2CS1 | 0.8 |
| COC(=O)[C@H]1C[C@@H]2CCN[C@@H]2CS1 | 1.3 |

C10H16Si (±0.2 kcal/mol)

| isomer | enthalpy above the lowest of these (kcal/mol) |
| --- | --- |
| C=C[C@H]([SiH3])C[C@@H](C#CC)C=C | 0.4 |
| C=C[C@H](C#CC)C[C@H]([SiH3])C=C | 0.0 |